## Deprotonation enthalpies of CNC1CNCSC1 (computed, isolated molecules, 298.15 K, ±0.5 kcal/mol)

ion formed	atom	deprotonation enthalpy (kcal/mol)
C[N-]C1CNCSC1	N	381.4